## Geometry and vibrations (calculated, gas phase, Å, at the energy minimum)

### COc1ncccc1C(F)(F)S[C@](F)(CNc1nnns1)NN, C10H12F3N7OS2

35
COc1ncccc1C(F)(F)S[C@](F)(CNc1nnns1)NN C10H12F3N7OS2
C -0.2484 -1.6279 2.1071
H 1.5865 -0.7054 4.3683
C 1.8415 0.9592 -4.1505
F 1.9971 -2.1259 2.4034
N 1.4197 0.1379 2.5485
C -0.1205 0.1195 -2.4624
H 2.5918 1.2793 -4.8564
C 2.0639 1.0317 -2.7768
H 2.9939 1.4124 -2.3818
H -1.1422 -0.7567 0.4268
F 2.3459 1.4609 -0.1211
N -1.2511 -0.8418 1.4284
H -0.4848 -1.6661 3.1673
F 0.2209 1.2500 0.1788
N -1.7845 0.4078 3.3538
H 0.2823 0.2957 4.1614
O -1.0850 -0.3034 -1.6192
H -0.2609 -2.6399 1.7093
C 1.0766 0.6147 -1.9051
H 0.4048 0.3912 -5.6416
C 1.1698 -1.0873 1.9195
S 1.6058 -1.0351 0.1379
H -2.9177 -1.0997 -1.4003
S -2.8327 1.3613 1.2760
N -2.5308 1.4777 3.7107
H -2.7624 -0.0201 -2.8149
C -2.2837 -0.7994 -2.2287
C 1.2818 0.6692 -0.4178
H -2.0630 -1.6472 -2.8712
H 2.3221 0.5149 2.2993
N 1.2669 0.1654 3.9589
N -0.3427 0.0510 -3.7581
N -3.1434 2.0913 2.7846
C -1.8455 0.1985 2.0519
C 0.6279 0.4662 -4.5861

Harmonic vibrations (cm^-1): 28, 36, 46, 58, 64, 93, 101, 114, 130, 152, 168, 180, 190, 197, 214, 239, 266, 280, 288, 314, 320, 333, 356, 364, 402, 424, 455, 470, 502, 512, 533, 545, 567, 574, 600, 625, 629, 659, 667, 687, 705, 711, 749, 788, 806, 809, 845, 918, 926, 940, 947, 968, 982, 1000, 1044, 1059, 1081, 1089, 1111, 1120, 1135, 1146, 1182, 1202, 1213, 1231, 1253, 1277, 1291, 1312, 1332, 1334, 1341, 1353, 1382, 1452, 1479, 1490, 1491, 1507, 1511, 1515, 1520, 1590, 1632, 1648, 1693, 3063, 3091, 3153, 3153, 3165, 3188, 3214, 3227, 3456, 3539, 3554, 3568
Zero-point energy: 651 kJ/mol
Entropy at 298.15 K (vibrations below 60 cm^-1 counted as 60): 639.0 J/(mol K)
Rotational constants (GHz): 0.337, 0.188, 0.147

### COc1ncccc1CC[C@H]1CC[C@H]2CC[C@@H]2OC1, C16H23NO2

42
COc1ncccc1CC[C@H]1CC[C@H]2CC[C@@H]2OC1 C16H23NO2
C 1.7827 0.3131 1.5271
H -2.4455 1.3507 -1.8401
C 0.5433 -1.7760 -2.1482
H 0.0022 -5.1238 -1.9603
H 2.4392 -1.1341 -2.8431
C 0.7588 0.2510 2.6712
O -1.0973 -0.1101 -2.0875
H -2.3276 -4.2760 -1.7767
H -2.8039 -0.1261 -0.9084
C 1.6215 -0.7328 -2.2419
H 0.4923 -0.7895 2.8676
N -1.8100 -2.2895 -1.9176
C 0.7983 1.6803 -0.4008
H 3.0212 0.3544 -1.0145
C -0.3327 2.3424 1.5326
H 0.6252 1.6496 -1.4724
C -1.2676 1.8902 3.3827
H -2.1110 1.4276 3.8880
C -0.8201 -1.4277 -2.0484
H 2.6050 -1.2360 -0.4084
H 0.5718 2.8868 1.8395
C -0.4886 1.0502 2.3450
H -3.0953 -0.1091 -2.6544
C 2.1856 -0.3383 -0.8691
H -1.2082 0.4373 1.7965
H 0.2819 -0.3390 0.1149
H -0.5929 2.3169 4.1251
C 0.8275 -3.1277 -2.1175
H 2.4811 -0.5187 1.6400
H 2.3827 1.2225 1.6237
H 1.2384 0.1400 -2.7672
H -2.4630 2.6166 1.6982
O -0.3897 2.2363 0.1381
H 1.2211 0.6317 3.5849
H 1.6415 2.3583 -0.2032
C -0.2012 -4.0640 -1.9848
C -1.5655 2.9006 2.2457
H 1.8572 -3.4542 -2.1960
H -1.5922 3.9622 2.4764
C -1.4944 -3.5948 -1.8853
C -2.4535 0.2666 -1.8607
C 1.1815 0.2820 0.1093

Harmonic vibrations (cm^-1): 25, 38, 50, 83, 110, 116, 132, 162, 179, 192, 233, 248, 273, 282, 319, 324, 345, 360, 423, 447, 478, 500, 507, 513, 542, 560, 604, 616, 639, 752, 765, 782, 794, 802, 823, 847, 873, 890, 929, 933, 947, 956, 964, 981, 985, 1013, 1040, 1059, 1062, 1066, 1086, 1099, 1116, 1123, 1136, 1143, 1158, 1179, 1185, 1190, 1206, 1214, 1218, 1225, 1242, 1250, 1260, 1264, 1271, 1287, 1301, 1308, 1315, 1338, 1342, 1350, 1361, 1378, 1385, 1396, 1400, 1412, 1432, 1453, 1483, 1487, 1488, 1489, 1493, 1494, 1498, 1507, 1509, 1512, 1513, 1632, 1643, 2963, 2971, 3011, 3019, 3029, 3040, 3049, 3051, 3054, 3056, 3062, 3064, 3073, 3079, 3111, 3126, 3132, 3135, 3140, 3170, 3171, 3180, 3214
Zero-point energy: 970 kJ/mol
Entropy at 298.15 K (vibrations below 60 cm^-1 counted as 60): 553.3 J/(mol K)
Rotational constants (GHz): 0.635, 0.248, 0.228

### COc1ncccc1CC[C@H]1CC[C@@H]2CC[C@H]2OC1, C16H23NO2

42
COc1ncccc1CC[C@H]1CC[C@@H]2CC[C@H]2OC1 C16H23NO2
H 3.7214 -1.2096 2.7954
H -2.3324 -0.6643 -2.6232
H -1.7047 0.4613 1.9263
O 1.6856 -1.1984 2.3826
C -1.3457 -1.0144 -2.9538
C 2.8996 -1.9029 2.6311
C 0.0915 -0.8233 -1.0912
H -0.0061 1.8936 6.1170
H -2.3882 -2.3223 -4.4729
H -2.3506 0.1458 -5.0470
H 2.8021 -2.5431 3.5046
H -0.7033 -0.9351 1.5621
H -0.8452 -0.2559 -5.8978
H -1.9351 1.6892 -2.9991
H 3.0716 -2.4965 1.7393
C -0.2122 1.6456 -1.7031
C -1.4926 -1.7323 -4.2974
N 1.9680 -0.2790 4.4727
H -0.5104 2.6016 -1.2663
C -0.5351 0.5269 -0.7016
C -0.6719 0.1249 1.8171
C 0.0432 0.2942 3.1232
H 2.1078 0.6038 6.3274
H 1.0752 0.7401 0.7111
C -0.4057 1.1208 4.1334
H -1.3346 1.6613 4.0019
C -1.3759 -0.3329 -4.9530
H 1.0523 -0.6236 -1.5824
H 0.4189 -0.0890 -3.7738
C 0.3299 1.2536 5.3153
H -0.4642 2.2940 -3.7417
H -1.6214 0.4014 -0.6310
H -0.6058 -2.3315 -4.4975
H 0.3039 -1.4079 -0.1977
O -0.6970 -1.6803 -1.9045
H -0.1585 1.9762 0.8608
C -0.8576 1.5156 -3.0837
C 1.2554 -0.3842 3.3702
C -0.0052 0.9094 0.6837
H 0.8767 1.6858 -1.8147
C -0.6452 0.1437 -3.6756
C 1.5018 0.5376 5.4340

Harmonic vibrations (cm^-1): 19, 32, 40, 76, 103, 113, 136, 162, 178, 207, 224, 240, 257, 282, 320, 329, 344, 356, 378, 436, 476, 494, 509, 514, 553, 569, 610, 624, 630, 762, 770, 779, 796, 807, 814, 857, 875, 884, 926, 938, 943, 955, 964, 985, 1014, 1027, 1041, 1051, 1061, 1062, 1084, 1093, 1108, 1124, 1138, 1139, 1164, 1178, 1184, 1186, 1209, 1211, 1220, 1226, 1249, 1250, 1263, 1276, 1286, 1287, 1297, 1307, 1321, 1326, 1345, 1349, 1356, 1370, 1388, 1396, 1402, 1412, 1433, 1452, 1483, 1487, 1488, 1489, 1493, 1497, 1503, 1507, 1510, 1511, 1521, 1634, 1646, 2976, 2984, 3006, 3013, 3016, 3027, 3040, 3043, 3054, 3057, 3064, 3066, 3070, 3074, 3094, 3102, 3129, 3134, 3141, 3164, 3174, 3183, 3214
Zero-point energy: 970 kJ/mol
Entropy at 298.15 K (vibrations below 60 cm^-1 counted as 60): 557.7 J/(mol K)
Rotational constants (GHz): 0.954, 0.155, 0.143

### COc1ncccc1CC[C@H]1CC[C@@H]2CC[C@@H]2OC1, C16H23NO2

42
COc1ncccc1CC[C@H]1CC[C@@H]2CC[C@@H]2OC1 C16H23NO2
H -0.8371 0.0222 4.8287
H 4.2124 -2.2117 -2.7300
H 0.9216 -0.1389 -4.5296
H -2.5068 0.3473 0.5619
C -1.3868 0.5240 2.7039
H -1.4744 -1.5272 -2.0868
H -1.4305 2.4513 4.6119
H 1.7857 -2.4938 0.7857
C 1.1484 -1.9720 -1.7222
C -0.0206 2.3113 1.4544
C -1.5396 -0.1608 0.4551
H -1.7166 -1.1395 0.0137
H -1.3176 -0.6677 -3.6068
C 0.5329 -1.1671 -2.7034
C -0.6122 0.6527 -0.4386
C 2.6902 -1.1209 -3.7804
H 0.3031 3.3473 1.5822
C 3.1759 -1.9025 -2.7530
H -0.5364 1.3558 -2.4630
H 3.3369 -0.8077 -4.5860
H 0.3736 0.1842 -0.3682
C -1.1148 2.0340 2.4695
C -1.0843 0.6006 -1.8927
C -0.4719 2.1073 0.0087
O -0.9639 -0.3953 1.7329
H 0.2452 2.5923 -0.6584
C -0.6438 2.1076 3.9435
H -2.4408 0.3545 2.9530
N 2.4177 -2.3304 -1.7301
C 1.3431 -0.7530 -3.7432
H -1.9957 2.6306 2.2259
H -1.4284 2.6224 -0.1407
H 0.5091 0.2534 3.6935
C -0.5007 0.5675 3.9508
H -2.1403 0.8871 -1.9368
C 0.9915 -3.0945 0.3484
H 1.4117 -4.0316 -0.0097
O 0.3561 -2.3867 -0.7141
H 0.2088 -3.2705 1.0782
H 0.8491 1.6813 1.6612
H 0.2578 2.6884 4.1294
C -0.9076 -0.7516 -2.5988

Harmonic vibrations (cm^-1): 26, 34, 49, 84, 111, 120, 122, 141, 183, 226, 237, 249, 256, 283, 293, 316, 344, 370, 405, 443, 456, 497, 506, 542, 557, 584, 602, 616, 660, 754, 762, 780, 789, 799, 823, 857, 873, 893, 915, 932, 948, 960, 973, 980, 984, 986, 1020, 1050, 1060, 1067, 1083, 1088, 1108, 1119, 1129, 1146, 1161, 1175, 1185, 1197, 1203, 1213, 1224, 1228, 1242, 1258, 1263, 1266, 1287, 1291, 1306, 1312, 1324, 1336, 1346, 1349, 1355, 1374, 1384, 1389, 1405, 1409, 1426, 1454, 1481, 1483, 1488, 1489, 1489, 1492, 1495, 1500, 1505, 1508, 1513, 1633, 1643, 2986, 2995, 2997, 3009, 3021, 3039, 3048, 3049, 3053, 3056, 3061, 3066, 3071, 3078, 3105, 3114, 3119, 3135, 3140, 3169, 3170, 3179, 3214
Zero-point energy: 970 kJ/mol
Entropy at 298.15 K (vibrations below 60 cm^-1 counted as 60): 554.6 J/(mol K)
Rotational constants (GHz): 0.723, 0.220, 0.200